Proton affinities, calculated (gas phase, 298.15 K, from a machine-learned potential, ±0.02 eV)

CC(C)(C)C1CC(=O)N(Br)C1:

| ion formed | atom | proton affinity (eV) |
| --- | --- | --- |
| CC(C)(C)C1CC(=[OH+])N(Br)C1 | O | 9.252 |

CCCOC(=O)C(O)C(C)(C)C:

| ion formed | atom | proton affinity (eV) |
| --- | --- | --- |
| CCCOC(=[OH+])C(O)C(C)(C)C | O | 8.662 |
| CCC[OH+]C(=O)C(O)C(C)(C)C | O | 8.282 |

CCCC(C#N)C1CCC1:

| ion formed | atom | proton affinity (eV) |
| --- | --- | --- |
| CCCC(C#[NH+])C1CCC1 | N | 8.511 |

COC(=O)c1cccc(C(N)=O)n1:

| ion formed | atom | proton affinity (eV) |
| --- | --- | --- |
| COC(=O)c1cccc(C(N)=O)[nH+]1 | N | 9.576 |
| COC(=O)c1cccc(C(N)=[OH+])n1 | O | 9.232 |
| COC(=[OH+])c1cccc(C(N)=O)n1 | O | 8.867 |

CC(=O)CC1NC1C:

| ion formed | atom | proton affinity (eV) |
| --- | --- | --- |
| CC(=O)CC1[NH2+]C1C | N | 10.001 |

O=C(O)CC=CC(=O)CF:

| ion formed | atom | proton affinity (eV) |
| --- | --- | --- |
| O=C(C=CCC(O)=[OH+])CF | O | 8.970 |
| O=C(O)CC=CC(=[OH+])CF | O | 8.715 |

CCc1cccc2ccc(O)cc12:

| ion formed | atom | proton affinity (eV) |
| --- | --- | --- |
| CCc1cccc2ccc([OH2+])cc12 | O | 7.868 |

COC(=O)C1CCCC1N(C)C:

| ion formed | atom | proton affinity (eV) |
| --- | --- | --- |
| COC(=O)C1CCCC1[NH+](C)C | N | 10.360 |